## Heats of reaction (computed, gas phase, 298.15 K, ±0.6 to 1.3 kcal/mol)

{"reaction": "C=COCC=C[Si](C)(C)C + Br ⇌ C=COCCC(Br)[Si](C)(C)C", "type": "addition of hydrogen bromide to the C=C bond", "heat_of_reaction_kcal_per_mol": -18.5, "delta_g_kcal_per_mol": -7.1}
{"reaction": "C=COCC=C[Si](C)(C)C + Cl ⇌ CC(Cl)OCC=C[Si](C)(C)C", "type": "addition of hydrogen chloride to the C=C bond", "heat_of_reaction_kcal_per_mol": -17.7, "delta_g_kcal_per_mol": -6.7}
{"reaction": "C=COCC=C[Si](C)(C)C + [H][H] ⇌ CCOCC=C[Si](C)(C)C", "type": "hydrogenation of the C=C bond", "heat_of_reaction_kcal_per_mol": -25.9, "delta_g_kcal_per_mol": -17.9}
{"reaction": "C=COCC=C[Si](C)(C)C + C ⇌ C=COCC + C=C[Si](C)(C)C", "type": "exchange of groups with methane", "heat_of_reaction_kcal_per_mol": 4.0, "delta_g_kcal_per_mol": 2.0}
{"reaction": "C=COCC=C[Si](C)(C)C + ClCl ⇌ C=COC(Cl)C=C[Si](C)(C)C + Cl", "type": "chlorination of a saturated carbon", "heat_of_reaction_kcal_per_mol": -30.4, "delta_g_kcal_per_mol": -29.7}
{"reaction": "C=COCC=C[Si](C)(C)C + ClCl ⇌ C=COCC=C[Si](C)(C)CCl + Cl", "type": "chlorination of a saturated carbon", "heat_of_reaction_kcal_per_mol": -25.5, "delta_g_kcal_per_mol": -24.8}
{"reaction": "C=COCC=C[Si](C)(C)C + [H][H] ⇌ C=COCCC[Si](C)(C)C", "type": "hydrogenation of the C=C bond", "heat_of_reaction_kcal_per_mol": -29.3, "delta_g_kcal_per_mol": -20.4}
{"reaction": "C=COCC=C[Si](C)(C)C + O ⇌ C[Si](C)(C)C=CCOCCO", "type": "addition of water to the C=C bond", "heat_of_reaction_kcal_per_mol": -5.8, "delta_g_kcal_per_mol": 5.8}
{"reaction": "CC(CCCO)C(=O)O + CN ⇌ CNC(=O)C(C)CCCO + O", "type": "condensation of the acid with methylamine", "heat_of_reaction_kcal_per_mol": -8.9, "delta_g_kcal_per_mol": -8.6}
{"reaction": "CC(CCCO)C(=O)O + CO ⇌ COC(=O)C(C)CCCO + O", "type": "esterification with methanol", "heat_of_reaction_kcal_per_mol": -6.4, "delta_g_kcal_per_mol": -5.4}
{"reaction": "CC(CCCO)C(=O)O + ClCl ⇌ CC(Cl)(CCCO)C(=O)O + Cl", "type": "chlorination of a saturated carbon", "heat_of_reaction_kcal_per_mol": -28.3, "delta_g_kcal_per_mol": -27.6}
{"reaction": "CC(CCCO)C(=O)O ⇌ CC(CCC=O)C(=O)O + [H][H]", "type": "loss of hydrogen from the alcohol", "heat_of_reaction_kcal_per_mol": 17.0, "delta_g_kcal_per_mol": 6.8}
{"reaction": "CC(CCCO)C(=O)O + C ⇌ CCC(=O)O + CCCCO", "type": "exchange of groups with methane", "heat_of_reaction_kcal_per_mol": 4.4, "delta_g_kcal_per_mol": 0.1}
{"reaction": "CC(CCCO)C(=O)O ⇌ CCCCCO + O=C=O", "type": "loss of carbon dioxide", "heat_of_reaction_kcal_per_mol": -4.5, "delta_g_kcal_per_mol": -17.0}
{"reaction": "CC(CCCO)C(=O)O + C ⇌ CC(=O)O + CCCCCO", "type": "exchange of groups with methane", "heat_of_reaction_kcal_per_mol": 4.6, "delta_g_kcal_per_mol": 0.0}
{"reaction": "CC(CCCO)C(=O)O ⇌ C=CCC(C)C(=O)O + O", "type": "loss of water", "heat_of_reaction_kcal_per_mol": 9.1, "delta_g_kcal_per_mol": -3.6}
{"reaction": "Brc1nc(C2CC2)c[nH]1 + O[N+](=O)[O-] ⇌ O=[N+]([O-])c1[nH]c(Br)nc1C1CC1 + O", "type": "nitration of the aromatic ring with nitric acid", "heat_of_reaction_kcal_per_mol": -31.5, "delta_g_kcal_per_mol": -29.9}
{"reaction": "Brc1nc(C2CC2)c[nH]1 + [H][H] ⇌ CC(C)c1c[nH]c(Br)n1", "type": "opening of the three-membered ring with hydrogen", "heat_of_reaction_kcal_per_mol": -39.1, "delta_g_kcal_per_mol": -31.2}
{"reaction": "Brc1nc(C2CC2)c[nH]1 + [H][H] ⇌ CCCc1c[nH]c(Br)n1", "type": "opening of the three-membered ring with hydrogen", "heat_of_reaction_kcal_per_mol": -37.8, "delta_g_kcal_per_mol": -30.0}
{"reaction": "Brc1nc(C2CC2)c[nH]1 + ClCl ⇌ ClC1(c2c[nH]c(Br)n2)CC1 + Cl", "type": "chlorination of a saturated carbon", "heat_of_reaction_kcal_per_mol": -31.8, "delta_g_kcal_per_mol": -30.9}
{"reaction": "Brc1nc(C2CC2)c[nH]1 + ClCl ⇌ ClC1CC1c1c[nH]c(Br)n1 + Cl", "type": "chlorination of a saturated carbon", "heat_of_reaction_kcal_per_mol": -31.1, "delta_g_kcal_per_mol": -30.5}
{"reaction": "Brc1nc(C2CC2)c[nH]1 + Cl ⇌ Clc1nc(C2CC2)c[nH]1 + Br", "type": "exchange of bromine for chlorine", "heat_of_reaction_kcal_per_mol": 0.8, "delta_g_kcal_per_mol": 0.8}
{"reaction": "Brc1nc(C2CC2)c[nH]1 + ClCl ⇌ Clc1[nH]c(Br)nc1C1CC1 + Cl", "type": "chlorination of the aromatic ring", "heat_of_reaction_kcal_per_mol": -28.6, "delta_g_kcal_per_mol": -28.2}
{"reaction": "ON=CC(O)OB(O)c1cncs1 + ClCl ⇌ ON=CC(O)(Cl)OB(O)c1cncs1 + Cl", "type": "chlorination of a saturated carbon", "heat_of_reaction_kcal_per_mol": -31.5, "delta_g_kcal_per_mol": -30.7}
{"reaction": "ON=CC(O)OB(O)c1cncs1 + C ⇌ CC=NO + OCOB(O)c1cncs1", "type": "exchange of groups with methane", "heat_of_reaction_kcal_per_mol": 4.6, "delta_g_kcal_per_mol": 2.0}
{"reaction": "ON=CC(O)OB(O)c1cncs1 + ClCl ⇌ ON=CC(O)OB(O)c1cnc(Cl)s1 + Cl", "type": "chlorination of the aromatic ring", "heat_of_reaction_kcal_per_mol": -25.6, "delta_g_kcal_per_mol": -25.1}
{"reaction": "ON=CC(O)OB(O)c1cncs1 + [H][H] ⇌ ONCC(O)OB(O)c1cncs1", "type": "hydrogenation of the C=N bond", "heat_of_reaction_kcal_per_mol": -15.5, "delta_g_kcal_per_mol": -6.6}
{"reaction": "ON=CC(O)OB(O)c1cncs1 ⇌ O=C(C=NO)OB(O)c1cncs1 + [H][H]", "type": "loss of hydrogen from the alcohol", "heat_of_reaction_kcal_per_mol": 6.3, "delta_g_kcal_per_mol": -2.4}
{"reaction": "ON=CC(O)OB(O)c1cncs1 + O[N+](=O)[O-] ⇌ O=[N+]([O-])c1ncsc1B(O)OC(O)C=NO + O", "type": "nitration of the aromatic ring with nitric acid", "heat_of_reaction_kcal_per_mol": -23.0, "delta_g_kcal_per_mol": -20.6}
{"reaction": "ON=CC(O)OB(O)c1cncs1 + O[N+](=O)[O-] ⇌ O=[N+]([O-])c1ncc(B(O)OC(O)C=NO)s1 + O", "type": "nitration of the aromatic ring with nitric acid", "heat_of_reaction_kcal_per_mol": -22.1, "delta_g_kcal_per_mol": -20.7}
{"reaction": "ON=CC(O)OB(O)c1cncs1 + C ⇌ C=NO + CC(O)OB(O)c1cncs1", "type": "exchange of groups with methane", "heat_of_reaction_kcal_per_mol": 3.0, "delta_g_kcal_per_mol": 1.0}
{"reaction": "CC=C(c1ncnc(C(O)c2ncncn2)n1)N(C)C1CCNC1 + Cl ⇌ CC(Cl)C(c1ncnc(C(O)c2ncncn2)n1)N(C)C1CCNC1", "type": "addition of hydrogen chloride to the C=C bond", "heat_of_reaction_kcal_per_mol": -7.8, "delta_g_kcal_per_mol": 3.2}
{"reaction": "CC=C(c1ncnc(C(O)c2ncncn2)n1)N(C)C1CCNC1 + ClCl ⇌ CC=C(c1ncnc(C(O)c2ncncn2)n1)N(C)C1CCNC1Cl + Cl", "type": "chlorination of a saturated carbon", "heat_of_reaction_kcal_per_mol": -33.6, "delta_g_kcal_per_mol": -33.4}
{"reaction": "CC=C(c1ncnc(C(O)c2ncncn2)n1)N(C)C1CCNC1 + O ⇌ CCC(O)(c1ncnc(C(O)c2ncncn2)n1)N(C)C1CCNC1", "type": "addition of water to the C=C bond", "heat_of_reaction_kcal_per_mol": -6.5, "delta_g_kcal_per_mol": 5.6}
{"reaction": "CC=C(c1ncnc(C(O)c2ncncn2)n1)N(C)C1CCNC1 + O[N+](=O)[O-] ⇌ CC=C(c1nc(C(O)c2ncncn2)nc([N+](=O)[O-])n1)N(C)C1CCNC1 + O", "type": "nitration of the aromatic ring with nitric acid", "heat_of_reaction_kcal_per_mol": -21.8, "delta_g_kcal_per_mol": -20.2}
{"reaction": "CC=C(c1ncnc(C(O)c2ncncn2)n1)N(C)C1CCNC1 + ClCl ⇌ CC=C(c1ncnc(C(O)c2ncncn2)n1)N(C)C1CNC(Cl)C1 + Cl", "type": "chlorination of a saturated carbon", "heat_of_reaction_kcal_per_mol": -32.3, "delta_g_kcal_per_mol": -31.7}
{"reaction": "CC=C(c1ncnc(C(O)c2ncncn2)n1)N(C)C1CCNC1 + ClCl ⇌ CC=C(c1nc(Cl)nc(C(O)c2ncncn2)n1)N(C)C1CCNC1 + Cl", "type": "chlorination of the aromatic ring", "heat_of_reaction_kcal_per_mol": -27.7, "delta_g_kcal_per_mol": -27.5}
{"reaction": "CC=C(c1ncnc(C(O)c2ncncn2)n1)N(C)C1CCNC1 + Cl ⇌ CCC(Cl)(c1ncnc(C(O)c2ncncn2)n1)N(C)C1CCNC1", "type": "addition of hydrogen chloride to the C=C bond", "heat_of_reaction_kcal_per_mol": -6.6, "delta_g_kcal_per_mol": 5.8}
{"reaction": "CC=C(c1ncnc(C(O)c2ncncn2)n1)N(C)C1CCNC1 + ClCl ⇌ CC=C(c1ncnc(C(O)c2ncnc(Cl)n2)n1)N(C)C1CCNC1 + Cl", "type": "chlorination of the aromatic ring", "heat_of_reaction_kcal_per_mol": -27.8, "delta_g_kcal_per_mol": -27.3}
{"reaction": "N#CCC=CC(=O)COc1ccccc1 + [H][H] ⇌ N#CCC=CC(O)COc1ccccc1", "type": "hydrogenation of the C=O bond", "heat_of_reaction_kcal_per_mol": -15.4, "delta_g_kcal_per_mol": -6.7}
{"reaction": "N#CCC=CC(=O)COc1ccccc1 + O ⇌ N#CCC=CC(O)(O)COc1ccccc1", "type": "hydration of the carbonyl group", "heat_of_reaction_kcal_per_mol": -5.3, "delta_g_kcal_per_mol": 6.1}
{"reaction": "N#CCC=CC(=O)COc1ccccc1 + C ⇌ CCOc1ccccc1 + N#CCC=CC=O", "type": "exchange of groups with methane", "heat_of_reaction_kcal_per_mol": 6.3, "delta_g_kcal_per_mol": 3.0}
{"reaction": "N#CCC=CC(=O)COc1ccccc1 + ClCl ⇌ N#CCC=CC(=O)COc1cccc(Cl)c1 + Cl", "type": "chlorination of the aromatic ring", "heat_of_reaction_kcal_per_mol": -29.3, "delta_g_kcal_per_mol": -28.5}
{"reaction": "N#CCC=CC(=O)COc1ccccc1 + Cl ⇌ N#CCCC(Cl)C(=O)COc1ccccc1", "type": "addition of hydrogen chloride to the C=C bond", "heat_of_reaction_kcal_per_mol": -13.2, "delta_g_kcal_per_mol": -1.8}
{"reaction": "N#CCC=CC(=O)COc1ccccc1 + Br ⇌ N#CCC(Br)CC(=O)COc1ccccc1", "type": "addition of hydrogen bromide to the C=C bond", "heat_of_reaction_kcal_per_mol": -15.9, "delta_g_kcal_per_mol": -4.9}
{"reaction": "N#CCC=CC(=O)COc1ccccc1 + O ⇌ N#CCCC(O)C(=O)COc1ccccc1", "type": "addition of water to the C=C bond", "heat_of_reaction_kcal_per_mol": -11.4, "delta_g_kcal_per_mol": 0.1}
{"reaction": "N#CCC=CC(=O)COc1ccccc1 + O ⇌ NC(=O)CC=CC(=O)COc1ccccc1", "type": "addition of water to the C≡N bond", "heat_of_reaction_kcal_per_mol": -18.7, "delta_g_kcal_per_mol": -7.1}
{"reaction": "Nc1cccc(CCl)c1 + O[N+](=O)[O-] ⇌ Nc1cccc(CCl)c1[N+](=O)[O-] + O", "type": "nitration of the aromatic ring with nitric acid", "heat_of_reaction_kcal_per_mol": -28.1, "delta_g_kcal_per_mol": -26.0}
{"reaction": "Nc1cccc(CCl)c1 + ClCl ⇌ Nc1cc(CCl)ccc1Cl + Cl", "type": "chlorination of the aromatic ring", "heat_of_reaction_kcal_per_mol": -30.4, "delta_g_kcal_per_mol": -29.7}
{"reaction": "Nc1cccc(CCl)c1 + O[N+](=O)[O-] ⇌ Nc1cc(CCl)cc([N+](=O)[O-])c1 + O", "type": "nitration of the aromatic ring with nitric acid", "heat_of_reaction_kcal_per_mol": -30.5, "delta_g_kcal_per_mol": -29.0}
{"reaction": "Nc1cccc(CCl)c1 + O ⇌ Nc1cccc(CO)c1 + Cl", "type": "exchange of chlorine for hydroxyl", "heat_of_reaction_kcal_per_mol": 5.9, "delta_g_kcal_per_mol": 6.3}
{"reaction": "Nc1cccc(CCl)c1 + C ⇌ CCl + Cc1cccc(N)c1", "type": "exchange of groups with methane", "heat_of_reaction_kcal_per_mol": 3.4, "delta_g_kcal_per_mol": 1.6}
{"reaction": "Nc1cccc(CCl)c1 + ClCl ⇌ Nc1cccc(C(Cl)Cl)c1 + Cl", "type": "chlorination of a saturated carbon", "heat_of_reaction_kcal_per_mol": -26.3, "delta_g_kcal_per_mol": -25.5}
{"reaction": "Nc1cccc(CCl)c1 + ClCl ⇌ Nc1ccc(Cl)c(CCl)c1 + Cl", "type": "chlorination of the aromatic ring", "heat_of_reaction_kcal_per_mol": -28.8, "delta_g_kcal_per_mol": -28.1}
{"reaction": "O=C(C1CCCCC1)n1cncn1 + O ⇌ OC(O)(C1CCCCC1)n1cncn1", "type": "hydration of the carbonyl group", "heat_of_reaction_kcal_per_mol": -1.9, "delta_g_kcal_per_mol": 9.9}
{"reaction": "O=C(C1CCCCC1)n1cncn1 + [H][H] ⇌ OC(C1CCCCC1)n1cncn1", "type": "hydrogenation of the C=O bond", "heat_of_reaction_kcal_per_mol": -10.9, "delta_g_kcal_per_mol": -2.2}
{"reaction": "O=C(C1CCCCC1)n1cncn1 + ClCl ⇌ O=C(C1CCCCC1)n1cnc(Cl)n1 + Cl", "type": "chlorination of the aromatic ring", "heat_of_reaction_kcal_per_mol": -26.7, "delta_g_kcal_per_mol": -26.1}
{"reaction": "O=C(C1CCCCC1)n1cncn1 + NO ⇌ ON=C(C1CCCCC1)n1cncn1 + O", "type": "oxime formation", "heat_of_reaction_kcal_per_mol": -0.9, "delta_g_kcal_per_mol": 1.1}
{"reaction": "O=C(C1CCCCC1)n1cncn1 + O[N+](=O)[O-] ⇌ O=C(C1CCCCC1)n1ncnc1[N+](=O)[O-] + O", "type": "nitration of the aromatic ring with nitric acid", "heat_of_reaction_kcal_per_mol": -14.2, "delta_g_kcal_per_mol": -12.4}
{"reaction": "O=C(C1CCCCC1)n1cncn1 + CN ⇌ CN=C(C1CCCCC1)n1cncn1 + O", "type": "imine formation with methylamine", "heat_of_reaction_kcal_per_mol": 4.9, "delta_g_kcal_per_mol": 6.3}
{"reaction": "O=C(C1CCCCC1)n1cncn1 + C#N ⇌ N#CC(O)(C1CCCCC1)n1cncn1", "type": "addition of hydrogen cyanide to the carbonyl group", "heat_of_reaction_kcal_per_mol": -0.7, "delta_g_kcal_per_mol": 10.6}
{"reaction": "O=C(C1CCCCC1)n1cncn1 + CO ⇌ COC(O)(C1CCCCC1)n1cncn1", "type": "addition of methanol to the carbonyl group", "heat_of_reaction_kcal_per_mol": -6.4, "delta_g_kcal_per_mol": 6.7}
{"reaction": "Cc1ccc(C(O)Cl)cc1 + ClCl ⇌ Cc1ccc(C(O)Cl)c(Cl)c1 + Cl", "type": "chlorination of the aromatic ring", "heat_of_reaction_kcal_per_mol": -29.1, "delta_g_kcal_per_mol": -28.4}
{"reaction": "Cc1ccc(C(O)Cl)cc1 + O[N+](=O)[O-] ⇌ Cc1ccc(C(O)Cl)cc1[N+](=O)[O-] + O", "type": "nitration of the aromatic ring with nitric acid", "heat_of_reaction_kcal_per_mol": -28.2, "delta_g_kcal_per_mol": -25.9}
{"reaction": "Cc1ccc(C(O)Cl)cc1 + ClCl ⇌ Cc1ccc(C(O)(Cl)Cl)cc1 + Cl", "type": "chlorination of a saturated carbon", "heat_of_reaction_kcal_per_mol": -28.5, "delta_g_kcal_per_mol": -27.5}
{"reaction": "Cc1ccc(C(O)Cl)cc1 + O ⇌ Cc1ccc(C(O)O)cc1 + Cl", "type": "exchange of chlorine for hydroxyl", "heat_of_reaction_kcal_per_mol": -0.6, "delta_g_kcal_per_mol": 0.1}
{"reaction": "Cc1ccc(C(O)Cl)cc1 ⇌ Cc1ccc(C(=O)Cl)cc1 + [H][H]", "type": "loss of hydrogen from the alcohol", "heat_of_reaction_kcal_per_mol": 7.8, "delta_g_kcal_per_mol": -0.7}
{"reaction": "Cc1ccc(C(O)Cl)cc1 + C ⇌ Cc1ccc(C)cc1 + OCCl", "type": "exchange of groups with methane", "heat_of_reaction_kcal_per_mol": 5.5, "delta_g_kcal_per_mol": 3.1}
{"reaction": "Cc1ccc(C(O)Cl)cc1 + ClCl ⇌ Cc1ccc(C(O)Cl)cc1Cl + Cl", "type": "chlorination of the aromatic ring", "heat_of_reaction_kcal_per_mol": -30.0, "delta_g_kcal_per_mol": -28.7}
{"reaction": "Cc1ccc(C(O)Cl)cc1 + O[N+](=O)[O-] ⇌ Cc1ccc(C(O)Cl)c([N+](=O)[O-])c1 + O", "type": "nitration of the aromatic ring with nitric acid", "heat_of_reaction_kcal_per_mol": -28.2, "delta_g_kcal_per_mol": -25.9}
{"reaction": "CN(C)c1csc(S(C)(=O)=O)n1 + ClCl ⇌ CN(C)c1csc(S(=O)(=O)CCl)n1 + Cl", "type": "chlorination of a saturated carbon", "heat_of_reaction_kcal_per_mol": -22.8, "delta_g_kcal_per_mol": -22.1}
{"reaction": "CN(C)c1csc(S(C)(=O)=O)n1 + O[N+](=O)[O-] ⇌ CN(C)c1nc(S(C)(=O)=O)sc1[N+](=O)[O-] + O", "type": "nitration of the aromatic ring with nitric acid", "heat_of_reaction_kcal_per_mol": -21.4, "delta_g_kcal_per_mol": -19.9}
{"reaction": "CN(C)c1csc(S(C)(=O)=O)n1 + ClCl ⇌ CN(C)c1nc(S(C)(=O)=O)sc1Cl + Cl", "type": "chlorination of the aromatic ring", "heat_of_reaction_kcal_per_mol": -21.5, "delta_g_kcal_per_mol": -21.0}
{"reaction": "CN(C)c1csc(S(C)(=O)=O)n1 + ClCl ⇌ CN(CCl)c1csc(S(C)(=O)=O)n1 + Cl", "type": "chlorination of a saturated carbon", "heat_of_reaction_kcal_per_mol": -32.3, "delta_g_kcal_per_mol": -31.3}
{"reaction": "O=[N+]([O-])CNS(=O)(=O)c1cccc(Cl)c1 + ClCl ⇌ O=[N+]([O-])C(Cl)NS(=O)(=O)c1cccc(Cl)c1 + Cl", "type": "chlorination of a saturated carbon", "heat_of_reaction_kcal_per_mol": -23.4, "delta_g_kcal_per_mol": -22.6}
{"reaction": "O=[N+]([O-])CNS(=O)(=O)c1cccc(Cl)c1 + O[N+](=O)[O-] ⇌ O=[N+]([O-])CNS(=O)(=O)c1cccc(Cl)c1[N+](=O)[O-] + O", "type": "nitration of the aromatic ring with nitric acid", "heat_of_reaction_kcal_per_mol": -20.3, "delta_g_kcal_per_mol": -18.1}
{"reaction": "O=[N+]([O-])CNS(=O)(=O)c1cccc(Cl)c1 + 3 [H][H] ⇌ NCNS(=O)(=O)c1cccc(Cl)c1 + 2 O", "type": "reduction of the nitro group with hydrogen", "heat_of_reaction_kcal_per_mol": -105.3, "delta_g_kcal_per_mol": -102.6}
{"reaction": "O=[N+]([O-])CNS(=O)(=O)c1cccc(Cl)c1 + ClCl ⇌ O=[N+]([O-])CNS(=O)(=O)c1cc(Cl)ccc1Cl + Cl", "type": "chlorination of the aromatic ring", "heat_of_reaction_kcal_per_mol": -24.1, "delta_g_kcal_per_mol": -23.1}
{"reaction": "O=[N+]([O-])CNS(=O)(=O)c1cccc(Cl)c1 + ClCl ⇌ O=[N+]([O-])CNS(=O)(=O)c1ccc(Cl)c(Cl)c1 + Cl", "type": "chlorination of the aromatic ring", "heat_of_reaction_kcal_per_mol": -26.7, "delta_g_kcal_per_mol": -25.9}
{"reaction": "O=[N+]([O-])CNS(=O)(=O)c1cccc(Cl)c1 + O[N+](=O)[O-] ⇌ O=[N+]([O-])CNS(=O)(=O)c1cc(Cl)ccc1[N+](=O)[O-] + O", "type": "nitration of the aromatic ring with nitric acid", "heat_of_reaction_kcal_per_mol": -23.6, "delta_g_kcal_per_mol": -21.6}
{"reaction": "CSc1cc(C(=O)O)oc1[N+](=O)[O-] ⇌ CSc1ccoc1[N+](=O)[O-] + O=C=O", "type": "loss of carbon dioxide", "heat_of_reaction_kcal_per_mol": -5.2, "delta_g_kcal_per_mol": -16.1}
{"reaction": "CSc1cc(C(=O)O)oc1[N+](=O)[O-] + CO ⇌ COC(=O)c1cc(SC)c([N+](=O)[O-])o1 + O", "type": "esterification with methanol", "heat_of_reaction_kcal_per_mol": -3.3, "delta_g_kcal_per_mol": -2.3}
{"reaction": "CSc1cc(C(=O)O)oc1[N+](=O)[O-] + OO ⇌ CS(=O)c1cc(C(=O)O)oc1[N+](=O)[O-] + O", "type": "oxidation of the sulfur atom with hydrogen peroxide", "heat_of_reaction_kcal_per_mol": -47.7, "delta_g_kcal_per_mol": -46.3}
{"reaction": "CSc1cc(C(=O)O)oc1[N+](=O)[O-] + O[N+](=O)[O-] ⇌ CSc1c([N+](=O)[O-])oc(C(=O)O)c1[N+](=O)[O-] + O", "type": "nitration of the aromatic ring with nitric acid", "heat_of_reaction_kcal_per_mol": -14.2, "delta_g_kcal_per_mol": -13.3}
{"reaction": "CSc1cc(C(=O)O)oc1[N+](=O)[O-] + ClCl ⇌ CSc1c([N+](=O)[O-])oc(C(=O)O)c1Cl + Cl", "type": "chlorination of the aromatic ring", "heat_of_reaction_kcal_per_mol": -21.2, "delta_g_kcal_per_mol": -20.9}
{"reaction": "CSc1cc(C(=O)O)oc1[N+](=O)[O-] + ClCl ⇌ O=C(O)c1cc(SCCl)c([N+](=O)[O-])o1 + Cl", "type": "chlorination of a saturated carbon", "heat_of_reaction_kcal_per_mol": -24.0, "delta_g_kcal_per_mol": -23.3}
{"reaction": "CSc1cc(C(=O)O)oc1[N+](=O)[O-] + 3 [H][H] ⇌ CSc1cc(C(=O)O)oc1N + 2 O", "type": "reduction of the nitro group with hydrogen", "heat_of_reaction_kcal_per_mol": -120.8, "delta_g_kcal_per_mol": -118.2}
{"reaction": "CSc1cc(C(=O)O)oc1[N+](=O)[O-] + C ⇌ CSc1cc(C)oc1[N+](=O)[O-] + O=CO", "type": "exchange of groups with methane", "heat_of_reaction_kcal_per_mol": 4.8, "delta_g_kcal_per_mol": 2.3}